Acidities (calculated, isolated molecules, 298.15 K, ±0.6 kcal/mol)

**C#Cc1cccc2ccc(-c3ccccc3)cc12**

{"ion_formed": "[C-]#Cc1cccc2ccc(-c3ccccc3)cc12", "atom": "C", "deprotonation_enthalpy_kcal_per_mol": 366.0}

**C#Cc1cccc2ccc(C#N)cc12**

{"ion_formed": "[C-]#Cc1cccc2ccc(C#N)cc12", "atom": "C", "deprotonation_enthalpy_kcal_per_mol": 360.5}

**C#Cc1cccc2ccc(C(=O)O)cc12**

{"ion_formed": "C#Cc1cccc2ccc(C(=O)[O-])cc12", "atom": "O", "deprotonation_enthalpy_kcal_per_mol": 337.6}
{"ion_formed": "[C-]#Cc1cccc2ccc(C(=O)O)cc12", "atom": "C", "deprotonation_enthalpy_kcal_per_mol": 363.6}

**C#Cc1cccc2ccc(C(=O)OC)cc12**

{"ion_formed": "[C-]#Cc1cccc2ccc(C(=O)OC)cc12", "atom": "C", "deprotonation_enthalpy_kcal_per_mol": 364.2}

**C#Cc1cccc2ccc(C(C)=O)cc12**

{"ion_formed": "C#Cc1cccc2ccc(C([CH2-])=O)cc12", "atom": "C", "deprotonation_enthalpy_kcal_per_mol": 359.9}
{"ion_formed": "[C-]#Cc1cccc2ccc(C(C)=O)cc12", "atom": "C", "deprotonation_enthalpy_kcal_per_mol": 361.5}

**C#Cc1cccc2ccc(C(F)(F)F)cc12**

{"ion_formed": "[C-]#Cc1cccc2ccc(C(F)(F)F)cc12", "atom": "C", "deprotonation_enthalpy_kcal_per_mol": 362.7}

**C#Cc1cccc2ccc(C3CC3)cc12**

{"ion_formed": "[C-]#Cc1cccc2ccc(C3CC3)cc12", "atom": "C", "deprotonation_enthalpy_kcal_per_mol": 367.6}

**C#Cc1cccc2ccc(C=C)cc12**

{"ion_formed": "[C-]#Cc1cccc2ccc(C=C)cc12", "atom": "C", "deprotonation_enthalpy_kcal_per_mol": 366.3}